Geometry (calculated, gas phase, Å, at the energy minimum):

21
C8H10N2O
C -0.529 -1.237 0.409
H 0.650 -2.828 -0.250
C 0.622 -1.774 -0.003
H 2.721 -1.573 0.293
C 0.485 1.053 0.200
C -0.682 0.216 0.765
H 2.649 0.995 0.235
H -0.651 0.339 1.849
C 1.813 0.364 0.534
H -1.404 -1.865 0.518
H 1.855 0.247 1.618
H -2.150 -0.352 -1.301
C -2.003 0.855 0.349
H 2.136 -0.881 -1.201
H 0.440 2.048 0.641
O -2.427 1.832 0.934
C 0.361 1.205 -1.256
C 1.900 -1.000 -0.141
N 0.273 1.284 -2.406
N -2.650 0.273 -0.695
H -3.410 0.797 -1.093
SMILES: N#C[C@@H]1CCC=C[C@@H]1C(N)=O

20
C8H10FN
H -1.345 -1.203 -1.895
C -0.414 0.750 -1.907
H -1.498 -0.125 0.387
H 0.890 2.494 -1.481
C -0.638 -0.731 0.092
C 1.025 1.134 0.094
H 1.737 1.751 0.630
H 1.290 0.468 2.719
C 0.612 -0.147 0.766
F -0.638 0.965 2.457
C -0.501 -0.693 -1.432
C 0.559 1.543 -1.086
H -1.400 1.221 -1.858
H 1.425 -0.878 0.683
H -0.118 0.777 -2.956
C 0.394 0.059 2.252
H 0.118 -0.873 2.743
H 0.404 -1.235 -1.715
C -0.875 -2.096 0.565
N -1.029 -3.180 0.941
SMILES: N#C[C@@H]1CCC=C[C@H]1CF